A relaxed molecule, calculated positions (Å). Atoms in the order of the SMILES, hydrogens last

## O=[N+]([O-])CO[P@@](=O)(O)OP(=O)(O)O

Angles: O1–N2–O3 125°, O1–N2–C4 120°, O3–N2–C4 115°, N2–C4–O5 111°, C4–O5–P6 120°, O5–P6–O7 113°, O5–P6–O8 103°, O5–P6–O9 102°, O7–P6–O8 118°, O7–P6–O9 114°, O8–P6–O9 105°, P6–O9–P10 125°, O9–P10–O11 110°, O9–P10–O12 105°, O9–P10–O13 105°, O11–P10–O12 115°, O11–P10–O13 119°, O12–P10–O13 102°

atom x y z
O1 -0.51 -1.32 1.88
N2 0.57 -1.89 1.77
O3 1.07 -2.60 2.61
C4 1.38 -1.75 0.50
O5 0.71 -0.98 -0.43
P6 1.16 0.55 -0.68
O7 2.45 0.86 -0.12
O8 0.96 0.74 -2.21
O9 -0.05 1.36 -0.01
P10 -1.58 1.30 -0.48
O11 -1.65 1.05 -1.92
O12 -2.19 2.66 -0.02
O13 -2.25 0.30 0.48
H14 2.33 -1.31 0.81
H15 1.49 -2.76 0.13
H16 0.01 0.82 -2.44
H17 -2.26 3.30 -0.74
H18 -1.64 -0.35 0.88